Conformers of N#C[C@H]1[C@H](CCO)CCCN[C@@H]2[C@@H]1[C@H]1CNCN[C@H]1N2C(F)F, calculated (isolated molecules, atoms numbered as in the SMILES, hydrogens last, ±0.4 kJ/mol)

conformer: shape | relative energy (kJ/mol)
- 1: C3-C4-C5-C6 164°; C4-C5-C6-O7 -58°; C5-C6-O7-H30 -65°; C19-N20-C21-F22 92° | 0.00
- 2: C3-C4-C5-C6 59°; C4-C5-C6-O7 61°; C5-C6-O7-H30 -92°; C19-N20-C21-F22 81°; C13 on C14 axial; N20 on C19 equatorial; hydrogen bond O7-H···N1 2.22 Å | 2.26
- 3: C3-C4-C5-C6 174°; C4-C5-C6-O7 -58°; C5-C6-O7-H30 -172°; C19-N20-C21-F22 54° | 5.02
- 4: C3-C4-C5-C6 55°; C4-C5-C6-O7 58°; C5-C6-O7-H30 -79°; C19-N20-C21-F22 -46°; C13 on C14 axial; N20 on C19 equatorial | 8.33
- 5: C3-C4-C5-C6 161°; C4-C5-C6-O7 -176°; C5-C6-O7-H30 -68°; C19-N20-C21-F22 -46°; C13 on C14 axial; N20 on C19 equatorial | 9.77